# Conformers, calculated (isolated molecules, atoms numbered as in the SMILES, hydrogens last, from a machine-learned potential, ±0.1 kcal/mol)

## N#Cc1nsc(NC(=O)O)c1Br

conformer  shape                                                 ΔE (kcal/mol)
1          S5-C6-N7-C8 0°; C6-N7-C8-O9 0°; N7-C8-O10-H14 -180°   0.00
2          S5-C6-N7-C8 1°; C6-N7-C8-O9 179°; N7-C8-O10-H14 180°  3.20
3          S5-C6-N7-C8 0°; C6-N7-C8-O9 0°; N7-C8-O10-H14 -1°     7.27

## N#Cc1nscc1S[C@@H]1CCS[C@@H](SCc2nnon2)N1

conformer  shape                                                                                                                                        ΔE (kcal/mol)
1          C6-C7-S8-C9 112°; C7-S8-C9-C10 -79°; S12-C13-S14-C15 174°; C13-S14-C15-C16 60°; S14-C15-C16-N17 83°; S8 on C9 equatorial; S14 on C13 axial   0.00
2          C6-C7-S8-C9 85°; C7-S8-C9-C10 57°; S12-C13-S14-C15 171°; C13-S14-C15-C16 61°; S14-C15-C16-N17 83°; S8 on C9 equatorial; S14 on C13 axial     0.50
3          C6-C7-S8-C9 81°; C7-S8-C9-C10 55°; S12-C13-S14-C15 -63°; C13-S14-C15-C16 -73°; S14-C15-C16-N17 -85°; S8 on C9 equatorial; S14 on C13 axial   1.54
4          C6-C7-S8-C9 113°; C7-S8-C9-C10 -83°; S12-C13-S14-C15 -99°; C13-S14-C15-C16 59°; S14-C15-C16-N17 73°; S8 on C9 axial; S14 on C13 equatorial   3.97
5          C6-C7-S8-C9 -88°; C7-S8-C9-C10 -70°; S12-C13-S14-C15 77°; C13-S14-C15-C16 -65°; S14-C15-C16-N17 114°; S8 on C9 axial; S14 on C13 equatorial  4.24

## N#Cc1nscc1S[C@@H]1CCS[C@H](SCc2nnon2)N1

conformer  shape                                                                                                                                             ΔE (kcal/mol)
1          C6-C7-S8-C9 123°; C7-S8-C9-C10 -111°; S12-C13-S14-C15 61°; C13-S14-C15-C16 81°; S14-C15-C16-N17 -66°; S8 on C9 axial; S14 on C13 axial            0.00
2          C6-C7-S8-C9 -91°; C7-S8-C9-C10 67°; S12-C13-S14-C15 -47°; C13-S14-C15-C16 -67°; S14-C15-C16-N17 -68°; S8 on C9 equatorial; S14 on C13 equatorial  1.39
3          C6-C7-S8-C9 -96°; C7-S8-C9-C10 59°; S12-C13-S14-C15 -76°; C13-S14-C15-C16 59°; S14-C15-C16-N17 -103°                                              2.91
4          C6-C7-S8-C9 -139°; C7-S8-C9-C10 173°; S12-C13-S14-C15 85°; C13-S14-C15-C16 -59°; S14-C15-C16-N17 94°                                              3.73
5          C6-C7-S8-C9 79°; C7-S8-C9-C10 53°; S12-C13-S14-C15 -76°; C13-S14-C15-C16 64°; S14-C15-C16-N17 61°                                                 3.99